Conformers (calculated, gas phase, atoms numbered as in the SMILES, hydrogens last, ±0.1 kcal/mol)

**CC(=O)N[C@@H]1C[C@H](C=O)CO1**

conformer,shape,ΔE (kcal/mol)
1,C1-C2-N4-C5 -173°; C2-N4-C5-C6 -78°; C6-C7-C8-O9 -130°,0.00
2,C1-C2-N4-C5 173°; C2-N4-C5-C6 51°; C6-C7-C8-O9 127°,0.78
3,C1-C2-N4-C5 16°; C2-N4-C5-C6 -169°; C6-C7-C8-O9 -2°; hydrogen bond N4-H···O9 2.29 Å,1.16
4,C1-C2-N4-C5 -170°; C2-N4-C5-C6 -77°; C6-C7-C8-O9 63°,2.24
5,C1-C2-N4-C5 -172°; C2-N4-C5-C6 -77°; C6-C7-C8-O9 70°,2.27

**CC(=O)N[C@@H]1C[C@@H](Cl)CO1**

conformer,shape,ΔE (kcal/mol)
1,C1-C2-N4-C5 170°; C2-N4-C5-C6 61°,0.00
2,C1-C2-N4-C5 169°; C2-N4-C5-C6 53°,0.89
3,C1-C2-N4-C5 -171°; C2-N4-C5-C6 -79°,1.24
4,C1-C2-N4-C5 -169°; C2-N4-C5-C6 -69°,1.49
5,C1-C2-N4-C5 16°; C2-N4-C5-C6 -166°,1.66

**CC(=O)N[C@@H]1C[C@@H](N)CO1**

conformer,shape,ΔE (kcal/mol)
1,C1-C2-N4-C5 172°; C2-N4-C5-C6 59°; C6-C7-N8-H19 -179°,0.00
2,C1-C2-N4-C5 -170°; C2-N4-C5-C6 -79°; C6-C7-N8-H19 48°,0.08
3,C1-C2-N4-C5 16°; C2-N4-C5-C6 -168°; C6-C7-N8-H19 172°,0.31
4,C1-C2-N4-C5 -171°; C2-N4-C5-C6 -81°; C6-C7-N8-H19 62°,0.44
5,C1-C2-N4-C5 -177°; C2-N4-C5-C6 -73°; C6-C7-N8-H19 178°,0.62

**CC(=O)N[C@@H]1C[C@H](O)CO1**

conformer,shape,ΔE (kcal/mol)
1,C1-C2-N4-C5 170°; C2-N4-C5-C6 57°; C6-C7-O8-H19 -38°; hydrogen bond O8-H···O3 1.83 Å,0.00
2,C1-C2-N4-C5 -174°; C2-N4-C5-C6 -148°; C6-C7-O8-H19 -173°; hydrogen bond N4-H···O8 2.26 Å,1.80
3,C1-C2-N4-C5 15°; C2-N4-C5-C6 -174°; C6-C7-O8-H19 -81°,4.16
4,C1-C2-N4-C5 -173°; C2-N4-C5-C6 -78°; C6-C7-O8-H19 70°,5.22

**CC(=O)N[C@@H]1C[C@@H](OC(C)=O)CO1**

conformer,shape,ΔE (kcal/mol)
1,C1-C2-N4-C5 -172°; C2-N4-C5-C6 -76°; C6-C7-O8-C9 -170°; C7-O8-C9-C10 180°,0.00
2,C1-C2-N4-C5 -168°; C2-N4-C5-C6 -147°; C6-C7-O8-C9 -82°; C7-O8-C9-C10 179°,0.01
3,C1-C2-N4-C5 -169°; C2-N4-C5-C6 -75°; C6-C7-O8-C9 -174°; C7-O8-C9-C10 177°,0.14
4,C1-C2-N4-C5 -173°; C2-N4-C5-C6 -80°; C6-C7-O8-C9 -83°; C7-O8-C9-C10 176°,0.54
5,C1-C2-N4-C5 17°; C2-N4-C5-C6 -169°; C6-C7-O8-C9 -81°; C7-O8-C9-C10 -180°,0.55

**CC(=O)N[C@@H]1CO[C@@H](Br)C1**

conformer,shape,ΔE (kcal/mol)
1,C1-C2-N4-C5 -178°; C2-N4-C5-C6 -67°,0.00
2,C1-C2-N4-C5 -178°; C2-N4-C5-C6 -170°,0.24
3,C1-C2-N4-C5 178°; C2-N4-C5-C6 60°,0.41
4,C1-C2-N4-C5 10°; C2-N4-C5-C6 -148°,2.90